Calculated reaction energies (gas phase, 298.15 K, from a machine-learned potential, ±0.03 eV):

{"reaction": "COC(=O)c1nc(C(F)(F)F)cs1 + ClCl = COC(=O)c1nc(C(F)(F)F)c(Cl)s1 + Cl", "type": "chlorination of the aromatic ring", "delta_h_ev": -0.927}
{"reaction": "COC(=O)c1nc(C(F)(F)F)cs1 + O = CO + O=C(O)c1nc(C(F)(F)F)cs1", "type": "hydrolysis of the C(=O)-O bond", "delta_h_ev": 0.185}
{"reaction": "C#CCC1CCC(C2CCC2)C1=O + C = C#C + CCC1CCC(C2CCC2)C1=O", "type": "exchange of groups with methane", "delta_h_ev": 0.319}
{"reaction": "C#CCC1CCC(C2CCC2)C1=O + ClCl = C#CCC1C(=O)C(C2CCC2)CC1Cl + Cl", "type": "chlorination of a saturated carbon", "delta_h_ev": -1.327}